Bonds broken and formed, calculated (isolated molecules, 298.15 K, bond dissociation enthalpies in kcal/mol, machine-learned potential, ±0.5 kcal/mol)

CC(C)(F)CC(F)(F)F + CCl → CCC(F)(F)F + CC(C)(F)Cl
Broken: C-C in CC(C)(F)CC(F)(F)F 90.6, C-Cl in CCl 83.6
Formed: C-C in CCC(F)(F)F 93.9, C-Cl in CC(C)(F)Cl 85.4
ΔH = 174.2 - 179.3 = -5.1 kcal/mol

CC(C)(F)CC(N)=O + O → CO + CC(F)CC(N)=O
Broken: C-C in CC(C)(F)CC(N)=O 91.4, O-H in O 118.6
Formed: C-O in CO 91.8, C-H in CC(F)CC(N)=O 98.1
ΔH = 210.0 - 189.9 = 20.1 kcal/mol

CC(C)(F)CCN + BrBr → NCCBr + CC(C)(F)Br
Broken: C-C in CC(C)(F)CCN 89.6, Br-Br in BrBr 46.0
Formed: C-Br in NCCBr 72.3, C-Br in CC(C)(F)Br 70.0
ΔH = 135.6 - 142.3 = -6.7 kcal/mol